**Calculated enthalpies of isomers of C18H27NO4 (gas phase, 298.15 K, from a machine-learned potential, ±1.4 kJ/mol)**

isomer: relative enthalpy (kJ/mol)
- CC(=O)N[C@@H]1CCCO[C@@H](OCc2ccccc2)C[C@H]1CCO: 7
- CC(=O)N[C@@H]1CCCO[C@H](OCc2ccccc2)C[C@@H]1CCO: 6
- CC(=O)N[C@@H]1CCCO[C@H](OCc2ccccc2)C[C@H]1CCO: 2
- CC(=O)N[C@@H]1CCCO[C@@H](OCc2ccccc2)C[C@@H]1CCO: 0